Bonds broken and formed, calculated (isolated molecules, 298.15 K, bond dissociation enthalpies in kJ/mol, ±2 kJ/mol)

CS(=O)COS(=O)(=O)O + F → CS(=O)CF + O=S(=O)(O)O: ΔH 56 kJ/mol
  broken: C-O in CS(=O)COS(=O)(=O)O 396, F-H in F 570
  formed: C-F in CS(=O)CF 451, O-H in O=S(=O)(O)O 459